Conformers, computed (gas phase, atoms numbered as in the SMILES, hydrogens last, ±0.4 kJ/mol)

**C=CCC(=O)C(=O)Cc1cccs1**

conformer,shape,relative energy (kJ/mol)
1,C1-C2-C3-C4 -126°; C2-C3-C4-O5 -4°; C3-C4-C6-O7 18°; C4-C6-C8-C9 75°; C6-C8-C9-C10 -93°,0.0
2,C1-C2-C3-C4 127°; C2-C3-C4-O5 5°; C3-C4-C6-O7 18°; C4-C6-C8-C9 74°; C6-C8-C9-C10 -94°,0.0
3,C1-C2-C3-C4 106°; C2-C3-C4-O5 -118°; C3-C4-C6-O7 31°; C4-C6-C8-C9 74°; C6-C8-C9-C10 79°,0.5
4,C1-C2-C3-C4 128°; C2-C3-C4-O5 7°; C3-C4-C6-O7 15°; C4-C6-C8-C9 80°; C6-C8-C9-C10 94°,1.5
5,C1-C2-C3-C4 129°; C2-C3-C4-O5 7°; C3-C4-C6-O7 15°; C4-C6-C8-C9 79°; C6-C8-C9-C10 84°,1.5

**C=CCCC(=O)C(=O)CC**

conformer,shape,relative energy (kJ/mol)
1,C1-C2-C3-C4 -113°; C2-C3-C4-C5 -69°; C3-C4-C5-O6 -7°; C4-C5-C7-O8 1°; C5-C7-C9-C10 179°,0.0
2,C1-C2-C3-C4 0°; C2-C3-C4-C5 -180°; C3-C4-C5-O6 0°; C4-C5-C7-O8 0°; C5-C7-C9-C10 180°,0.0
3,C1-C2-C3-C4 -117°; C2-C3-C4-C5 51°; C3-C4-C5-O6 -122°; C4-C5-C7-O8 20°; C5-C7-C9-C10 -179°,0.4
4,C1-C2-C3-C4 -113°; C2-C3-C4-C5 74°; C3-C4-C5-O6 19°; C4-C5-C7-O8 -1°; C5-C7-C9-C10 179°,1.0
5,C1-C2-C3-C4 6°; C2-C3-C4-C5 63°; C3-C4-C5-O6 -126°; C4-C5-C7-O8 23°; C5-C7-C9-C10 -179°,2.6

**C=CCCC(=O)C(=O)CCF**

conformer,shape,relative energy (kJ/mol)
1,C1-C2-C3-C4 119°; C2-C3-C4-C5 -61°; C3-C4-C5-O6 110°; C4-C5-C7-O8 -19°; C5-C7-C9-C10 -69°,0.0
2,C1-C2-C3-C4 115°; C2-C3-C4-C5 -60°; C3-C4-C5-O6 -86°; C4-C5-C7-O8 21°; C5-C7-C9-C10 178°,1.7
3,C1-C2-C3-C4 0°; C2-C3-C4-C5 -180°; C3-C4-C5-O6 0°; C4-C5-C7-O8 0°; C5-C7-C9-C10 -180°,1.9
4,C1-C2-C3-C4 -119°; C2-C3-C4-C5 -179°; C3-C4-C5-O6 0°; C4-C5-C7-O8 -6°; C5-C7-C9-C10 -163°,2.0
5,C1-C2-C3-C4 112°; C2-C3-C4-C5 -74°; C3-C4-C5-O6 -17°; C4-C5-C7-O8 -6°; C5-C7-C9-C10 -164°,2.8

**C=CCCC(=O)C(=O)CCOC**

conformer,shape,relative energy (kJ/mol)
1,C1-C2-C3-C4 -115°; C2-C3-C4-C5 -68°; C3-C4-C5-O6 -10°; C4-C5-C7-O8 35°; C5-C7-C9-C10 42°,0.0
2,C1-C2-C3-C4 118°; C2-C3-C4-C5 179°; C3-C4-C5-O6 1°; C4-C5-C7-O8 30°; C5-C7-C9-C10 98°,3.1
3,C1-C2-C3-C4 117°; C2-C3-C4-C5 179°; C3-C4-C5-O6 -1°; C4-C5-C7-O8 3°; C5-C7-C9-C10 180°,4.0
4,C1-C2-C3-C4 -118°; C2-C3-C4-C5 -178°; C3-C4-C5-O6 -111°; C4-C5-C7-O8 25°; C5-C7-C9-C10 100°,4.1
5,C1-C2-C3-C4 117°; C2-C3-C4-C5 -49°; C3-C4-C5-O6 123°; C4-C5-C7-O8 -21°; C5-C7-C9-C10 180°,4.4

**C=CCCC(=O)C(=O)CCl**

conformer,shape,relative energy (kJ/mol)
1,C1-C2-C3-C4 117°; C2-C3-C4-C5 -180°; C3-C4-C5-O6 -1°; C4-C5-C7-O8 27°; C5-C7-C9-Cl10 69°,0.0
2,C1-C2-C3-C4 118°; C2-C3-C4-C5 177°; C3-C4-C5-O6 -2°; C4-C5-C7-O8 -1°; C5-C7-C9-Cl10 180°,0.0
3,C1-C2-C3-C4 -1°; C2-C3-C4-C5 180°; C3-C4-C5-O6 0°; C4-C5-C7-O8 0°; C5-C7-C9-Cl10 -179°,0.0
4,C1-C2-C3-C4 115°; C2-C3-C4-C5 70°; C3-C4-C5-O6 6°; C4-C5-C7-O8 27°; C5-C7-C9-Cl10 70°,0.0
5,C1-C2-C3-C4 115°; C2-C3-C4-C5 69°; C3-C4-C5-O6 7°; C4-C5-C7-O8 -1°; C5-C7-C9-Cl10 179°,0.1

19
C=CCCC(=O)C(=O)CCl conformer 1, 0.0 kJ/mol
C 2.07 -1.85 -2.41
C 1.49 -0.67 -2.20
C 0.20 -0.49 -1.48
C 0.38 0.32 -0.20
C -0.91 0.51 0.55
O -1.99 0.10 0.20
C -0.83 1.34 1.85
O 0.02 2.18 1.99
C -1.89 1.06 2.88
Cl -1.58 -0.58 3.52
H 1.61 -2.77 -2.07
H 3.02 -1.93 -2.93
H 1.98 0.23 -2.55
H -0.24 -1.46 -1.24
H -0.52 0.03 -2.12
H 1.08 -0.17 0.48
H 0.81 1.30 -0.39
H -1.82 1.77 3.69
H -2.88 1.05 2.43

19
C=CCCC(=O)C(=O)CCl conformer 2, 0.0 kJ/mol
C 1.96 3.21 -0.26
C 1.59 2.09 -0.87
C 1.35 0.78 -0.19
C -0.09 0.32 -0.35
C -0.34 -1.02 0.27
O 0.50 -1.70 0.81
C -1.79 -1.55 0.20
O -2.65 -0.89 -0.31
C -1.98 -2.92 0.81
Cl -3.65 -3.46 0.70
H 2.10 4.13 -0.80
H 2.12 3.23 0.81
H 1.43 2.11 -1.95
H 1.60 0.87 0.87
H 2.02 0.02 -0.59
H -0.79 1.03 0.08
H -0.37 0.26 -1.40
H -1.34 -3.63 0.30
H -1.68 -2.89 1.85

19
C=CCCC(=O)C(=O)CCl conformer 3, 0.0 kJ/mol
C -1.72 2.45 1.49
C -1.25 2.59 0.25
C -0.48 1.57 -0.52
C -0.21 0.28 0.23
C 0.56 -0.71 -0.59
O 0.94 -0.52 -1.73
C 0.89 -2.05 0.08
O 0.54 -2.28 1.21
C 1.66 -3.01 -0.80
Cl 2.00 -4.53 0.01
H -1.57 1.55 2.07
H -2.27 3.25 1.97
H -1.44 3.52 -0.27
H 0.47 2.01 -0.84
H -1.01 1.35 -1.45
H 0.35 0.46 1.15
H -1.14 -0.21 0.55
H 1.10 -3.20 -1.71
H 2.60 -2.54 -1.09

19
C=CCCC(=O)C(=O)CCl conformer 4, 0.0 kJ/mol
C 2.15 0.87 -2.61
C 1.36 0.11 -1.85
C 1.69 -0.27 -0.44
C 0.69 0.30 0.56
C -0.67 -0.33 0.48
O -0.95 -1.27 -0.22
C -1.77 0.31 1.34
O -1.72 1.47 1.64
C -2.91 -0.60 1.73
Cl -2.26 -1.78 2.90
H 1.87 1.13 -3.62
H 3.09 1.26 -2.24
H 0.43 -0.27 -2.25
H 2.69 0.09 -0.19
H 1.69 -1.36 -0.35
H 1.04 0.15 1.59
H 0.57 1.38 0.45
H -3.69 -0.03 2.21
H -3.28 -1.16 0.87

**C=CCCC(=O)C(=O)CF**

conformer,shape,relative energy (kJ/mol)
1,C1-C2-C3-C4 118°; C2-C3-C4-C5 -50°; C3-C4-C5-O6 120°; C4-C5-C7-O8 -17°; C5-C7-C9-F10 -179°,0.0
2,C1-C2-C3-C4 0°; C2-C3-C4-C5 -180°; C3-C4-C5-O6 0°; C4-C5-C7-O8 0°; C5-C7-C9-F10 180°,0.2
3,C1-C2-C3-C4 -118°; C2-C3-C4-C5 -180°; C3-C4-C5-O6 0°; C4-C5-C7-O8 0°; C5-C7-C9-F10 -179°,0.2
4,C1-C2-C3-C4 112°; C2-C3-C4-C5 68°; C3-C4-C5-O6 6°; C4-C5-C7-O8 -1°; C5-C7-C9-F10 -180°,0.3

19
C=CCCC(=O)C(=O)CF conformer 1, 0.0 kJ/mol
C 1.54 -0.51 1.65
C 1.42 0.68 1.07
C 1.49 0.91 -0.41
C 0.17 1.48 -0.95
C -1.01 0.68 -0.48
O -1.92 1.13 0.18
C -1.06 -0.81 -0.86
O -0.37 -1.25 -1.74
C -2.05 -1.63 -0.06
F -2.00 -2.94 -0.46
H 1.73 -1.40 1.05
H 1.47 -0.64 2.72
H 1.23 1.55 1.69
H 1.72 -0.03 -0.91
H 2.28 1.62 -0.64
H 0.19 1.46 -2.04
H 0.01 2.50 -0.62
H -1.80 -1.56 1.00
H -3.05 -1.23 -0.21

19
C=CCCC(=O)C(=O)CF conformer 2, 0.2 kJ/mol
C 1.85 -1.40 2.39
C 1.80 -0.08 2.24
C 1.01 0.67 1.21
C 0.21 -0.22 0.28
C -0.57 0.57 -0.74
O -0.58 1.78 -0.82
C -1.41 -0.24 -1.74
O -1.44 -1.44 -1.70
C -2.17 0.60 -2.74
F -2.88 -0.21 -3.59
H 1.30 -2.08 1.76
H 2.45 -1.84 3.17
H 2.38 0.54 2.91
H 1.68 1.30 0.63
H 0.34 1.37 1.71
H 0.84 -0.92 -0.27
H -0.51 -0.84 0.82
H -1.47 1.20 -3.32
H -2.85 1.27 -2.22

19
C=CCCC(=O)C(=O)CF conformer 3, 0.2 kJ/mol
C 0.74 -3.67 -0.03
C 0.65 -2.57 -0.77
C 0.97 -1.19 -0.28
C -0.26 -0.29 -0.31
C 0.03 1.10 0.17
O 1.12 1.49 0.54
C -1.14 2.09 0.19
O -2.24 1.76 -0.17
C -0.79 3.48 0.68
F -1.90 4.27 0.68
H 1.08 -3.62 1.00
H 0.49 -4.64 -0.43
H 0.30 -2.65 -1.80
H 1.75 -0.75 -0.90
H 1.36 -1.24 0.74
H -0.68 -0.21 -1.32
H -1.07 -0.69 0.30
H -0.03 3.91 0.04
H -0.39 3.41 1.69

19
C=CCCC(=O)C(=O)CF conformer 4, 0.3 kJ/mol
C 1.21 1.71 2.68
C 1.12 0.70 1.82
C -0.01 -0.29 1.81
C -0.88 -0.16 0.56
C -0.18 -0.58 -0.70
O 0.93 -1.08 -0.75
C -0.93 -0.38 -2.02
O -2.05 0.09 -2.04
C -0.18 -0.80 -3.26
F -0.93 -0.57 -4.37
H 0.45 1.86 3.45
H 2.03 2.40 2.66
H 1.89 0.56 1.07
H -0.64 -0.13 2.68
H 0.38 -1.30 1.86
H -1.78 -0.78 0.63
H -1.24 0.86 0.42
H 0.07 -1.86 -3.19
H 0.76 -0.24 -3.32